**Computed bond dissociation enthalpies (isolated molecules, 298.15 K, machine-learned potential, ±0.02 eV)**

COc1cccc2cc(Cl)[nH]c12:

bond: radicals formed, bond dissociation enthalpy (eV)
- C-H: COc1cccc2[c]c(Cl)[nH]c12 + [H], 5.256
- C-H: COc1cc[c]c2cc(Cl)[nH]c12 + [H], 4.953
- C-H: COc1[c]ccc2cc(Cl)[nH]c12 + [H], 4.916
- C-H: COc1c[c]cc2cc(Cl)[nH]c12 + [H], 4.893
- C-O: C[O] + Clc1cc2ccc[c]c2[nH]1, 4.468
- C-Cl: COc1cccc2c[c][nH]c12 + [Cl], 4.407
- C-H: [CH2]Oc1cccc2cc(Cl)[nH]c12 + [H], 4.251
- N-H: COc1cccc2c1[N]C(Cl)=C2 + [H], 3.979
- C-O: [CH3] + [O]c1cccc2cc(Cl)[nH]c12, 2.543

COc1cccc2cc(N(C)C)[nH]c12:

- C-H: COc1cccc2[c]c(N(C)C)[nH]c12 + [H], 5.202
- C-H: COc1cc[c]c2cc(N(C)C)[nH]c12 + [H], 4.935
- C-H: COc1[c]ccc2cc(N(C)C)[nH]c12 + [H], 4.909
- C-H: COc1c[c]cc2cc(N(C)C)[nH]c12 + [H], 4.884
- C-O: C[O] + CN(C)c1cc2ccc[c]c2[nH]1, 4.441
- C-N: COc1cccc2c[c][nH]c12 + C[N]C, 4.441
- C-H: [CH2]Oc1cccc2cc(N(C)C)[nH]c12 + [H], 4.231
- C-H: [CH2]N(C)c1cc2cccc(OC)c2[nH]1 + [H], 3.945
- N-H: COc1cccc2c1[N]C(N(C)C)=C2 + [H], 3.645
- C-N: C[N]c1cc2cccc(OC)c2[nH]1 + [CH3], 2.702
- C-O: [CH3] + CN(C)c1cc2cccc([O])c2[nH]1, 2.492

COc1cccc2cc(N)[nH]c12:

- C-H: COc1cccc2[c]c(N)[nH]c12 + [H], 5.214
- C-H: COc1cc[c]c2cc(N)[nH]c12 + [H], 4.937
- C-H: COc1[c]ccc2cc(N)[nH]c12 + [H], 4.912
- C-H: COc1c[c]cc2cc(N)[nH]c12 + [H], 4.885
- C-N: COc1cccc2c[c][nH]c12 + [NH2], 4.750
- C-O: C[O] + Nc1cc2ccc[c]c2[nH]1, 4.441
- C-H: [CH2]Oc1cccc2cc(N)[nH]c12 + [H], 4.233
- N-H: COc1cccc2c1[N]C(N)=C2 + [H], 3.660
- N-H: COc1cccc2cc([NH])[nH]c12 + [H], 3.468
- C-O: [CH3] + Nc1cc2cccc([O])c2[nH]1, 2.501